Acidities of SCc1ccccc1 (computed, isolated molecules, 298.15 K, machine-learned potential, ±0.02 eV):

ion formed: atom | deprotonation enthalpy (eV)
[S-]Cc1ccccc1: S | 15.181